Conformers (computed, gas phase, atoms numbered as in the SMILES, hydrogens last, ±0.004 eV)

**O=C(O)/C(=N/O)ON(B(O)O)c1[nH]nnc1C(F)(F)F**

conformer,shape,ΔE (eV)
1,O1-C2-O3-H21 176°; O1-C2-C4-N5 -162°; C4-N5-O6-H22 -180°; C2-C4-O7-N8 48°; C4-O7-N8-B9 78°; hydrogen bond O3-H···N5 2.04 Å; hydrogen bond N13-H···O1 1.94 Å,0.000
2,O1-C2-O3-H21 2°; O1-C2-C4-N5 24°; C4-N5-O6-H22 178°; C2-C4-O7-N8 60°; C4-O7-N8-B9 97°; hydrogen bond O10-H···O6 1.97 Å,0.127
3,O1-C2-O3-H21 3°; O1-C2-C4-N5 -146°; C4-N5-O6-H22 180°; C2-C4-O7-N8 45°; C4-O7-N8-B9 81°; hydrogen bond N13-H···O1 1.98 Å,0.177
4,O1-C2-O3-H21 179°; O1-C2-C4-N5 -173°; C4-N5-O6-H22 7°; C2-C4-O7-N8 13°; C4-O7-N8-B9 -76°; hydrogen bond O3-H···N5 1.99 Å; hydrogen bond N13-H···O10 2.13 Å,0.188
5,O1-C2-O3-H21 2°; O1-C2-C4-N5 -145°; C4-N5-O6-H22 179°; C2-C4-O7-N8 46°; C4-O7-N8-B9 88°,0.316

**O=C(O)/C(=N\O)ON(B(O)O)c1[nH]nnc1C(F)(F)F**

conformer,shape,ΔE (eV)
1,O1-C2-O3-H21 -3°; O1-C2-C4-N5 -10°; C4-N5-O6-H22 3°; C2-C4-O7-N8 -163°; C4-O7-N8-B9 -83°; hydrogen bond O6-H···O1 1.76 Å; hydrogen bond O11-H···N5 2.18 Å; hydrogen bond N13-H···O10 2.02 Å,0.000
2,O1-C2-O3-H21 -175°; O1-C2-C4-N5 4°; C4-N5-O6-H22 -1°; C2-C4-O7-N8 -175°; C4-O7-N8-B9 -75°; hydrogen bond O6-H···O1 1.76 Å; hydrogen bond N13-H···O10 2.11 Å,0.038
3,O1-C2-O3-H21 0°; O1-C2-C4-N5 3°; C4-N5-O6-H22 -1°; C2-C4-O7-N8 180°; C4-O7-N8-B9 -89°; hydrogen bond O6-H···O1 1.77 Å,0.233
4,O1-C2-O3-H21 -2°; O1-C2-C4-N5 -4°; C4-N5-O6-H22 1°; C2-C4-O7-N8 -166°; C4-O7-N8-B9 -78°; hydrogen bond O6-H···O1 1.77 Å,0.275

**O[C@@H]1CCN=N1**

conformer,shape,ΔE (eV)
1,H7-O1-C2-C3 172°,0.000
2,H7-O1-C2-C3 168°,0.002

**CS/C=C(/C1CC1)[S@@](C)=O**

conformer,shape,ΔE (eV)
1,C1-S2-C3-C4 156°; C3-C4-C5-C6 -7°; C3-C4-S8-C9 96°,0.000
2,C1-S2-C3-C4 158°; C3-C4-C5-C6 89°; C3-C4-S8-C9 86°,0.035
3,C1-S2-C3-C4 166°; C3-C4-C5-C6 93°; C3-C4-S8-C9 90°,0.036